Calculated proton affinities (gas phase, 298.15 K, ±0.02 eV):

CC(C)C1CC(Oc2cnnc(S)n2)CO1

| ion formed | atom | proton affinity (eV) |
| --- | --- | --- |
| CC(C)C1CC(Oc2cn[nH+]c(S)n2)CO1 | N | 9.544 |
| CC(C)C1CC(Oc2c[nH+]nc(S)n2)CO1 | N | 9.320 |
| CC(C)C1CC(Oc2cnnc(S)[nH+]2)CO1 | N | 9.203 |
| CC(C)C1CC(Oc2cnnc([SH2+])n2)CO1 | S | 7.819 |
| CC(C)C1CC([OH+]c2cnnc(S)n2)CO1 | O | 7.792 |

C#CCS(=O)(=O)NCC(N)=O

| ion formed | atom | proton affinity (eV) |
| --- | --- | --- |
| C#CCS(=O)(=O)NCC(N)=[OH+] | O | 9.169 |